A relaxed molecule, calculated positions (Å). Atoms in the order of the SMILES, hydrogens last

atom x y z
O1 1.832 -2.294 -4.318
N2 2.570 -2.930 -3.579
O3 3.400 -3.753 -3.949
C4 2.488 -2.718 -2.148
C5 1.608 -1.851 -1.637
C6 1.486 -1.604 -0.223
C7 0.595 -0.723 0.280
C8 0.444 -0.489 1.697
C9 -0.378 0.410 2.276
C10 -1.229 1.395 1.596
C11 -0.812 2.133 0.488
C12 -1.685 3.050 -0.083
N13 -2.922 3.281 0.362
C14 -3.311 2.584 1.434
C15 -2.512 1.653 2.082
H16 3.190 -3.324 -1.600
H17 0.964 -1.314 -2.322
H18 2.141 -2.148 0.448
H19 -0.056 -0.192 -0.404
H20 1.019 -1.136 2.349
H21 -0.451 0.399 3.357
H22 0.190 2.026 0.095
H23 -1.373 3.633 -0.941
H24 -4.312 2.785 1.793
H25 -2.886 1.126 2.949

Bonds of each atom but hydrogen, with their lengths:
O1: N2 1.223
N2: O1 1.223, O3 1.226, C4 1.449
O3: N2 1.226
C4: N2 1.449, C5 1.337, H16 1.077
C5: C4 1.337, C6 1.441, H17 1.083
C6: C5 1.441, C7 1.350, H18 1.084
C7: C6 1.350, C8 1.444, H19 1.083
C8: C7 1.444, C9 1.349, H20 1.084
C9: C8 1.349, C10 1.469, H21 1.084
C10: C9 1.469, C11 1.395, C15 1.396
C11: C10 1.395, C12 1.389, H22 1.082
C12: C11 1.389, N13 1.335, H23 1.083
N13: C12 1.335, C14 1.337
C14: N13 1.337, C15 1.387, H24 1.082
C15: C10 1.396, C14 1.387, H25 1.081

Double bonds: O1=N2, C4=C5, C6=C7, C8=C9
Aromatic bonds: C10:C11, C10:C15, C11:C12, C12:N13, N13:C14, C14:C15

C4=C5 E: N2 and C6 on opposite sides
C6=C7 E: C5 and C8 on opposite sides
C8=C9 Z: C7 and C10 on the same side

SMILES: O=[N+]([O-])/C=C/C=C/C=C\c1ccncc1